## Bond strengths, calculated (isolated molecules, 298.15 K, from a machine-learned potential, ±2 kJ/mol)

### CC(=O)CC(=O)C=CCCl

| bond | radicals formed | bond dissociation enthalpy (kJ/mol) |
| --- | --- | --- |
| C-Cl | [CH2]C=CC(=O)CC(C)=O + [Cl] | 276.4 |
| C-C | C[C]=O + [CH2]C(=O)C=CCCl | 321.4 |
| C-C | [CH2]C(C)=O + O=[C]C=CCCl | 325.9 |
| C-H | CC(=O)CC(=O)C=C[CH]Cl + [H] | 339.5 |
| C-C | [CH3] + O=[C]CC(=O)C=CCCl | 360.5 |
| C-H | CC(=O)[CH]C(=O)C=CCCl + [H] | 390.2 |
| C-H | [CH2]C(=O)CC(=O)C=CCCl + [H] | 402.1 |
| C-C | CC(=O)C[C]=O + [CH]=CCCl | 408.3 |
| C-C | [CH]=CC(=O)CC(C)=O + [CH2]Cl | 414.8 |
| C-H | CC(=O)CC(=O)C=[C]CCl + [H] | 452.1 |
| C-H | CC(=O)CC(=O)[C]=CCCl + [H] | 463.9 |

### CC(=O)CC(=O)C=CCN

| bond | radicals formed | bond dissociation enthalpy (kJ/mol) |
| --- | --- | --- |
| C-N | [CH2]C=CC(=O)CC(C)=O + [NH2] | 287.5 |
| C-H | CC(=O)CC(=O)C=C[CH]N + [H] | 301.7 |
| C-C | C[C]=O + [CH2]C(=O)C=CCN | 323.9 |
| C-C | [CH2]C(C)=O + NCC=C[C]=O | 323.9 |
| C-C | [CH3] + NCC=CC(=O)C[C]=O | 361.0 |
| C-H | CC(=O)[CH]C(=O)C=CCN + [H] | 388.5 |
| C-C | [CH]=CC(=O)CC(C)=O + [CH2]N | 396.1 |
| C-H | [CH2]C(=O)CC(=O)C=CCN + [H] | 402.1 |
| C-C | CC(=O)C[C]=O + [CH]=CCN | 411.4 |
| N-H | CC(=O)CC(=O)C=CC[NH] + [H] | 419.9 |
| C-H | CC(=O)CC(=O)C=[C]CN + [H] | 453.9 |
| C-H | CC(=O)CC(=O)[C]=CCN + [H] | 460.8 |

### CC(=O)CC(=O)C=CCS

| bond | radicals formed | bond dissociation enthalpy (kJ/mol) |
| --- | --- | --- |
| C-S | [CH2]C=CC(=O)CC(C)=O + [SH] | 241.7 |
| C-C | [CH2]C(C)=O + O=[C]C=CCS | 325.5 |
| C-C | C[C]=O + [CH2]C(=O)C=CCS | 326.5 |
| C-H | CC(=O)CC(=O)C=C[CH]S + [H] | 331.3 |
| C-C | [CH3] + O=[C]CC(=O)C=CCS | 360.3 |
| S-H | CC(=O)CC(=O)C=CC[S] + [H] | 367.0 |
| C-H | CC(=O)[CH]C(=O)C=CCS + [H] | 386.0 |
| C-C | [CH]=CC(=O)CC(C)=O + [CH2]S | 400.6 |
| C-H | [CH2]C(=O)CC(=O)C=CCS + [H] | 402.0 |
| C-C | CC(=O)C[C]=O + [CH]=CCS | 410.4 |
| C-H | CC(=O)CC(=O)C=[C]CS + [H] | 457.2 |
| C-H | CC(=O)CC(=O)[C]=CCS + [H] | 463.7 |

### CC(=O)CC=CC(=O)CC#N

| bond | radicals formed | bond dissociation enthalpy (kJ/mol) |
| --- | --- | --- |
| C-C | C[C]=O + [CH2]C=CC(=O)CC#N | 273.1 |
| C-C | CC(=O)CC=C[C]=O + [CH2]C#N | 313.4 |
| C-H | CC(=O)[CH]C=CC(=O)CC#N + [H] | 339.9 |
| C-C | [CH3] + N#CCC(=O)C=CC[C]=O | 358.2 |
| C-H | CC(=O)CC=CC(=O)[CH]C#N + [H] | 374.9 |
| C-C | [CH2]C(C)=O + [CH]=CC(=O)CC#N | 402.4 |
| C-H | [CH2]C(=O)CC=CC(=O)CC#N + [H] | 403.6 |
| C-C | [CH]=CCC(C)=O + N#CC[C]=O | 415.7 |
| C-H | CC(=O)C[C]=CC(=O)CC#N + [H] | 454.3 |
| C-H | CC(=O)CC=[C]C(=O)CC#N + [H] | 455.1 |
| C-C | [CH2]C(=O)C=CCC(C)=O + [C]#N | 472.8 |